Enthalpies of isomers, computed (gas phase, 298.15 K, from a machine-learned potential, ±0.2 kcal/mol)

**C10H18**

isomer	ΔH relative to the lowest isomer listed (kcal/mol)
C[C@@H]1CCC[C@@H]2CCC[C@H]21	0.0
C[C@@H]1CCC[C@@H]2CCC[C@@H]21	1.2
C[C@@H]1CCC[C@H]2CCC[C@H]21	1.3
C[C@@H]1CCC[C@H]2CCC[C@@H]21	2.5

**C7H11N4O3P**

isomer	ΔH relative to the lowest isomer listed (kcal/mol)
COC(=O)O/C=C/n1nnc(P(C)C)n1	0.0
COC(=O)O/C=C\n1nnc(P(C)C)n1	1.5